Bond dissociation enthalpy by substituent (computed, gas phase, 298.15 K, ±0.5 kcal/mol)

| substituent | molecule | product | bond dissociation enthalpy (kcal/mol) |
| --- | --- | --- | --- |
| cyclopropyl | NC(=O)c1ccc(C2CC2)[nH]1 | NC(=O)c1c[c]c(C2CC2)[nH]1 + [H] | 119.3 |
| methylthio | CSc1ccc(C(N)=O)[nH]1 | CSc1[c]cc(C(N)=O)[nH]1 + [H] | 119.9 |
| mercapto | NC(=O)c1ccc(S)[nH]1 | NC(=O)c1c[c]c(S)[nH]1 + [H] | 120.0 |
| trifluoromethyl | NC(=O)c1ccc(C(F)(F)F)[nH]1 | NC(=O)c1c[c]c(C(F)(F)F)[nH]1 + [H] | 120.5 |
| nitro | NC(=O)c1ccc([N+](=O)[O-])[nH]1 | NC(=O)c1c[c]c([N+](=O)[O-])[nH]1 + [H] | 121.6 |